# Conformers, computed (gas phase, atoms numbered as in the SMILES, hydrogens last, from a machine-learned potential, ±0.004 eV)

## Cc1ccc2cc(O)cc([Si](C)(C)CCN)c2c1

| conformer | shape | relative energy (eV) |
| --- | --- | --- |
| 1 | C6-C7-O8-H25 0°; C9-C10-Si11-C12 0°; C10-Si11-C14-C15 -35°; Si11-C14-C15-N16 -57°; C14-C15-N16-H37 -72° | 0.000 |
| 2 | C6-C7-O8-H25 0°; C9-C10-Si11-C12 1°; C10-Si11-C14-C15 -153°; Si11-C14-C15-N16 -58°; C14-C15-N16-H37 -65° | 0.010 |
| 3 | C6-C7-O8-H25 0°; C9-C10-Si11-C12 -2°; C10-Si11-C14-C15 43°; Si11-C14-C15-N16 173°; C14-C15-N16-H37 178° | 0.015 |
| 4 | C6-C7-O8-H25 0°; C9-C10-Si11-C12 -118°; C10-Si11-C14-C15 -52°; Si11-C14-C15-N16 80°; C14-C15-N16-H37 179° | 0.033 |
| 5 | C6-C7-O8-H25 -180°; C9-C10-Si11-C12 1°; C10-Si11-C14-C15 179°; Si11-C14-C15-N16 174°; C14-C15-N16-H37 177° | 0.067 |

## Cc1ccc2ccc(Nc3cnc(C(C)C)s3)c(CN)c2c1

| conformer | shape | relative energy (eV) |
| --- | --- | --- |
| 1 | C7-C8-N9-C10 -11°; C8-N9-C10-C11 98°; N12-C13-C14-C15 55°; C8-C18-C19-N20 -63°; C18-C19-N20-H41 -178°; hydrogen bond N9-H···N20 2.04 Å | 0.000 |
| 2 | C7-C8-N9-C10 -9°; C8-N9-C10-C11 95°; N12-C13-C14-C15 80°; C8-C18-C19-N20 -64°; C18-C19-N20-H41 -60°; hydrogen bond N9-H···N20 2.05 Å | 0.001 |
| 3 | C7-C8-N9-C10 6°; C8-N9-C10-C11 -119°; N12-C13-C14-C15 -140°; C8-C18-C19-N20 -64°; C18-C19-N20-H41 -178°; hydrogen bond N9-H···N20 2.08 Å | 0.006 |
| 4 | C7-C8-N9-C10 5°; C8-N9-C10-C11 -120°; N12-C13-C14-C15 -64°; C8-C18-C19-N20 -64°; C18-C19-N20-H41 -60°; hydrogen bond N9-H···N20 2.07 Å | 0.011 |
| 5 | C7-C8-N9-C10 0°; C8-N9-C10-C11 -113°; N12-C13-C14-C15 133°; C8-C18-C19-N20 -65°; C18-C19-N20-H41 -61°; hydrogen bond N9-H···N20 2.07 Å | 0.012 |

## Cc1ccc2cccc(C(F)F)c2c1OC(F)(F)F

| conformer | shape | relative energy (eV) |
| --- | --- | --- |
| 1 | C8-C9-C10-F11 -3°; C13-C14-O15-C16 -95°; C14-O15-C16-F17 -66° | 0.000 |
| 2 | C8-C9-C10-F11 -94°; C13-C14-O15-C16 -98°; C14-O15-C16-F17 -73° | 0.020 |
| 3 | C8-C9-C10-F11 126°; C13-C14-O15-C16 -96°; C14-O15-C16-F17 52° | 0.110 |

## Cc1ccc2cccc(C[C@H]3CCCCS3)c2n1

| conformer | shape | relative energy (eV) |
| --- | --- | --- |
| 1 | C8-C9-C10-C11 105°; C9-C10-C11-C12 174°; C10 on C11 equatorial | 0.000 |
| 2 | C8-C9-C10-C11 -107°; C9-C10-C11-C12 57°; C10 on C11 axial | 0.044 |
| 3 | C8-C9-C10-C11 74°; C9-C10-C11-C12 63°; C10 on C11 axial | 0.047 |
| 4 | C8-C9-C10-C11 -74°; C9-C10-C11-C12 176°; C10 on C11 axial | 0.055 |
| 5 | C8-C9-C10-C11 -86°; C9-C10-C11-C12 -56°; C10 on C11 equatorial | 0.056 |

## Cc1ccc2ccccc2c1NC(=O)c1c[nH]cn1

| conformer | shape | relative energy (eV) |
| --- | --- | --- |
| 1 | C10-C11-N12-C13 119°; C11-N12-C13-O14 7°; N12-C13-C15-C16 -177°; hydrogen bond N12-H···N19 2.24 Å | 0.000 |
| 2 | C10-C11-N12-C13 -67°; C11-N12-C13-O14 10°; N12-C13-C15-C16 -177°; hydrogen bond N12-H···N19 2.24 Å | 0.061 |
| 3 | C10-C11-N12-C13 65°; C11-N12-C13-O14 -164°; N12-C13-C15-C16 -165° | 0.269 |
| 4 | C10-C11-N12-C13 -120°; C11-N12-C13-O14 -165°; N12-C13-C15-C16 -168° | 0.269 |
| 5 | C10-C11-N12-C13 -119°; C11-N12-C13-O14 -3°; N12-C13-C15-C16 27° | 0.349 |

## Cc1ccc2cnnc(C(C)C)c2c1C(C)C

| conformer | shape | relative energy (eV) |
| --- | --- | --- |
| 1 | N8-C9-C10-C11 69°; C13-C14-C15-C16 -111° | 0.000 |
| 2 | N8-C9-C10-C11 84°; C13-C14-C15-C16 95° | 0.109 |
| 3 | N8-C9-C10-C11 119°; C13-C14-C15-C16 -98° | 0.114 |